Geometry and vibrations (computed, isolated molecules, Å, at the energy minimum)

NC[C@@]1(NO)OC[C@@H](CN(C(=O)O)C2CCNCC2)[C@@H]1C(=O)O, C13H24N4O6

Frequencies (harmonic, cm-1): 19, 37, 49, 59, 70, 86, 93, 112, 120, 126, 137, 160, 189, 197, 221, 229, 253, 297, 305, 314, 332, 357, 360, 374, 388, 394, 406, 445, 446, 466, 471, 499, 504, 551, 554, 600, 603, 656, 669, 686, 726, 743, 781, 788, 819, 830, 834, 846, 857, 880, 884, 918, 922, 939, 940, 967, 974, 994, 1012, 1028, 1040, 1045, 1063, 1089, 1116, 1126, 1132, 1138, 1143, 1157, 1170, 1174, 1196, 1197, 1204, 1243, 1254, 1262, 1266, 1287, 1291, 1299, 1318, 1333, 1338, 1342, 1361, 1367, 1371, 1378, 1386, 1390, 1394, 1401, 1405, 1408, 1422, 1431, 1476, 1477, 1484, 1488, 1492, 1498, 1501, 1508, 1515, 1523, 1660, 1772, 1815, 3019, 3025, 3029, 3031, 3041, 3057, 3076, 3080, 3082, 3096, 3097, 3098, 3102, 3105, 3116, 3132, 3133, 3509, 3510, 3516, 3600, 3755, 3807, 3809
Zero-point energy: 1056 kJ/mol
Entropy at 298.15 K (vibrations below 60 cm^-1 counted as 60): 652.0 J/(mol K)
Rotational constants (GHz): 0.468, 0.150, 0.139

47
C13H24N4O6
N -1.731 -4.624 0.200
C -1.602 -3.272 -0.308
C -1.939 -2.177 0.701
N -3.283 -2.298 1.297
O -4.198 -2.880 0.358
O -1.049 -2.293 1.799
C -0.662 -0.990 2.227
C -0.541 -0.185 0.944
C 0.817 -0.401 0.279
N 1.006 0.381 -0.940
C 0.855 -0.272 -2.116
O 0.409 -1.396 -2.247
O 1.242 0.467 -3.186
C 1.711 1.668 -0.874
C 3.220 1.483 -0.741
C 3.917 2.842 -0.701
N 3.404 3.737 0.329
C 1.959 3.890 0.231
C 1.189 2.567 0.240
C -1.714 -0.741 0.125
C -2.929 0.140 0.289
O -3.030 1.077 1.035
O -3.931 -0.194 -0.564
H -2.700 -4.830 0.401
H -1.201 -4.732 1.055
H -2.243 -3.160 -1.179
H -0.580 -3.101 -0.642
H -3.201 -3.015 2.009
H -4.622 -2.106 -0.022
H -1.423 -0.560 2.881
H 0.273 -1.093 2.776
H -0.693 0.873 1.139
H 0.955 -1.452 0.034
H 1.601 -0.119 0.983
H 1.055 -0.096 -3.945
H 1.513 2.173 -1.818
H 3.589 0.890 -1.580
H 3.443 0.933 0.179
H 3.780 3.342 -1.664
H 4.989 2.718 -0.555
H 3.645 3.373 1.243
H 1.619 4.527 1.047
H 1.748 4.422 -0.700
H 0.121 2.753 0.108
H 1.325 2.090 1.214
H -1.483 -0.807 -0.938
H -4.632 0.451 -0.401

NC[C@@]1(O)CCCC[C@@H]1/N=C(/NO)c1ncncn1, C11H18N6O2

Frequencies (harmonic, cm-1): 39, 56, 63, 86, 105, 119, 146, 159, 190, 206, 236, 272, 281, 310, 332, 344, 351, 368, 390, 398, 410, 457, 473, 493, 508, 557, 577, 598, 636, 662, 701, 716, 740, 750, 804, 840, 854, 862, 870, 911, 934, 967, 980, 1000, 1009, 1013, 1039, 1046, 1056, 1081, 1089, 1107, 1119, 1156, 1159, 1180, 1186, 1200, 1211, 1225, 1235, 1276, 1284, 1304, 1314, 1335, 1345, 1363, 1372, 1383, 1394, 1402, 1424, 1427, 1431, 1455, 1476, 1484, 1492, 1493, 1506, 1521, 1562, 1592, 1608, 1645, 1712, 2946, 3012, 3032, 3039, 3043, 3057, 3077, 3082, 3087, 3098, 3118, 3198, 3200, 3487, 3506, 3555, 3597, 3700
Zero-point energy: 815 kJ/mol
Entropy at 298.15 K (vibrations below 60 cm^-1 counted as 60): 552.9 J/(mol K)
Rotational constants (GHz): 0.578, 0.281, 0.218

37
C11H18N6O2
N -1.334 3.046 -1.554
C -1.540 1.739 -0.947
C -0.269 1.299 -0.212
O 0.787 1.254 -1.167
C 0.164 2.292 0.859
C -0.827 2.367 2.015
C -1.048 0.990 2.634
C -1.484 -0.025 1.582
C -0.503 -0.098 0.407
N 0.748 -0.634 0.912
C 1.441 -1.520 0.319
N 2.635 -1.921 0.892
O 2.790 -1.452 2.204
C 1.185 -2.232 -0.972
N 1.512 -3.526 -1.000
C 1.273 -4.139 -2.157
N 0.751 -3.574 -3.244
C 0.479 -2.280 -3.104
N 0.672 -1.557 -2.002
H -0.518 3.002 -2.153
H -2.124 3.298 -2.131
H -1.779 0.948 -1.673
H -2.381 1.810 -0.258
H 0.699 0.428 -1.662
H 1.138 1.966 1.225
H 0.289 3.267 0.390
H -1.779 2.774 1.664
H -0.454 3.060 2.769
H -1.797 1.040 3.426
H -0.118 0.651 3.093
H -1.569 -1.021 2.021
H -2.473 0.238 1.201
H -0.930 -0.741 -0.369
H 2.768 -2.923 0.875
H 2.006 -0.872 2.294
H 1.524 -5.189 -2.218
H 0.065 -1.765 -3.960